# Enthalpies of isomers (calculated, isolated molecules, 298.15 K)

## C14H21F3O4 (±0.013 eV)

isomer: relative enthalpy (eV)
CCO[C@]12CCCC[C@H]1[C@H]1O[C@@H](OC)[C@]1(OC(F)(F)F)C2: 1.589
CCO[C@]12CCCC[C@@H]1[C@H]1O[C@@H](OC)[C@]1(OC(F)(F)F)C2: 1.519
CCO[C@]12CCCC[C@H]1[C@@H]1O[C@H](OC)[C@]1(OC(F)(F)F)C2: 0.020
CCO[C@]12CCCC[C@H]1[C@H]1O[C@H](OC)[C@@]1(OC(F)(F)F)C2: 0.000

## C6H9NO2Si (±0.02 eV)

CC#CCC(=O)O/N=C\[SiH3]: 5.616
CC#C/C=N\OC(=O)C[SiH3]: 5.368
O=N[C@H]([SiH3])Cc1ccco1: 5.273
N#CCC(=O)CCC(=O)[SiH3]: 3.093
N#CCCC(=O)/C=C(\O)[SiH3]: 2.845
CC(=O)Nc1ccc([SiH3])o1: 2.466
COC(=O)c1ccc([SiH3])[nH]1: 2.119
NC(=O)C[SiH2]c1ccco1: 2.023
C=C[C@H]1C(=O)NC(=O)[C@@H]1[SiH3]: 1.959
O=C(O)Cc1ccc([SiH3])[nH]1: 1.779
OCO[SiH2]c1ccncc1: 1.434
O[SiH2]OCc1ccncc1: 0.000

## C7H5F3O (±0.009 eV)

FC(F)(F)/C=C\c1ccco1: 0.173
FC(F)(F)/C=C/c1ccco1: 0.000

## C13H17N5O4 (±0.04 eV)

CC(=O)N[C@]12CCOC[C@H]1c1nnnc(/C(C)=N/O)c1CO2: 3.252
C=C(C=O)n1cnc(CC(=O)N(C)[C@]2(C(C)=O)COCN2)n1: 1.762
CC(=O)Nc1nnccc1NC(=O)[C@]1(NC(C)=O)CCOC1: 0.000

## C12H14ClN (±0.03 eV)

C#CC[C@H](CN)Cc1ccc(Cl)cc1: 0.434
CN(C)C1=C[C@H](c2ccc(Cl)cc2)C1: 0.362
C=C[C@H](N/C=C/C)c1ccc(Cl)cc1: 0.000

## C10H12BrClO3S (±0.011 eV)

CCOC#C[C@]12SC[C@]1(O)[C@@H](Br)CO[C@H]2Cl: 0.586
CCOC#C[C@]12SC[C@]1(O)[C@@H](Br)CO[C@@H]2Cl: 0.506
CCOC#C[C@]12SC[C@@]1(O)[C@@H](Br)CO[C@H]2Cl: 0.120
CCOC#C[C@]12SC[C@@]1(O)[C@H](Br)CO[C@@H]2Cl: 0.000

## C8H11ClOS (±0.02 eV)

C=C[C@H](S/C=C\CCl)[C@H]1CO1: 2.356
C[S@](=O)/C=C/C=C/C=C/CCl: 1.942
COCC[C@H](Cl)c1cccs1: 0.454
OCCC[C@H](Cl)c1cccs1: 0.084
OCC[C@H](Cl)Cc1cccs1: 0.000

## C14H17N3OS (±0.013 eV)

c1cc2c(cc1/N=N/[C@]13COC[C@@H]1SC3)NCCC2: 1.107
c1cc2c(cc1/N=N/[C@]13COC[C@H]1SC3)NCCC2: 0.000